Calculated geometry (gas phase, Å, at the energy minimum)

**C[C@H]1[C@@H](CO)C[C@H]1OCCN1[C@H](CN)CC[C@H]1P(C)C, C15H31N2O2P**

51
C[C@H]1[C@@H](CO)C[C@H]1OCCN1[C@H](CN)CC[C@H]1P(C)C
H 2.785 3.859 -1.287
C 1.909 -0.796 -2.020
H 4.087 -0.494 -0.544
H 2.666 -1.325 -2.593
H 1.905 0.943 1.906
C 1.872 1.243 -0.646
H -1.250 0.021 -0.798
C 1.752 3.829 -1.641
H 2.173 3.494 1.204
C 2.020 -1.099 -0.533
H -5.037 -0.578 -1.386
H -3.965 -2.591 -0.882
H 4.956 -2.678 -0.438
H 1.452 -1.990 -0.250
C 3.480 -1.293 -0.113
H -1.794 -1.644 -0.766
C -2.199 -0.800 1.810
P 0.716 2.699 -0.621
H 2.842 1.584 -0.238
H -5.342 -2.891 0.176
H 1.295 1.158 -2.757
H -3.320 -2.553 2.675
H -0.187 0.597 3.018
N 1.373 0.069 0.056
H -2.507 -0.200 2.674
C -4.708 -2.108 -0.240
C 2.054 0.738 -2.096
C -2.136 -0.610 -0.740
H 1.742 3.518 -2.684
H -0.642 1.073 1.365
O -0.805 -0.941 1.788
H 0.927 -1.096 -2.381
C -2.992 -2.103 1.742
H -2.739 -0.431 -1.633
C -2.922 -0.308 0.524
C 1.099 3.472 1.007
H 3.025 1.043 -2.484
H -3.242 0.734 0.532
C 1.286 0.133 1.502
H -4.788 -0.887 1.501
H 1.335 4.833 -1.585
O -5.571 -1.280 -1.007
H 0.729 4.498 0.987
C -4.027 -1.352 0.873
H 3.565 -1.210 0.976
H 3.494 -3.333 -0.187
H 1.656 -0.797 1.937
H 0.597 2.957 1.824
H -2.445 -2.841 1.153
N 3.972 -2.564 -0.640
C -0.147 0.300 1.962

Rotational constants (GHz): 0.383, 0.175, 0.153

**CC[Si](C)(C)[C@H]1OCCCN1CC[C@]1(C)COC[C@H](SC)C1, C17H35NO2SSi**

57
CC[Si](C)(C)[C@H]1OCCCN1CC[C@]1(C)COC[C@H](SC)C1
H -2.390 -2.353 0.578
H 2.378 1.176 4.305
H 1.190 -4.135 -1.575
H 0.010 0.293 -1.063
C -1.892 -0.218 -3.971
C 2.103 0.609 3.413
H 2.416 -2.524 -0.004
H -0.264 3.208 -4.185
H 0.001 0.892 3.782
C -1.071 0.573 1.432
H 2.831 0.822 2.630
H -2.550 0.636 -4.117
C 0.226 -4.155 1.564
H 3.094 -1.253 3.937
H -1.648 -1.609 -0.845
C 1.484 -2.255 -0.507
C -1.566 -2.430 -0.133
O -0.534 3.882 -2.299
H -1.422 -0.144 0.695
C 0.354 -1.215 2.143
H 1.538 1.773 0.250
O 1.664 -1.579 2.555
H -2.138 -0.724 -3.041
C 2.101 -0.874 3.704
C 1.310 -3.071 -1.791
C 0.717 1.014 2.948
N 0.292 0.210 1.804
C -1.244 1.978 0.857
H -1.776 2.678 -3.420
H -1.028 4.406 -0.418
H 1.050 3.422 0.671
H -2.190 3.323 -1.213
C -0.034 1.565 -2.799
S -0.152 0.253 -4.043
H -0.338 -1.416 2.992
H -1.743 0.477 2.303
H 2.171 -2.966 -2.449
Si 0.101 -2.490 0.729
C -0.453 2.313 -0.417
H 0.434 -2.744 -2.351
H -1.033 2.735 1.616
H -1.698 -3.360 -0.690
H -1.599 0.863 -1.511
H 1.175 -4.251 2.090
H -2.312 2.070 0.632
C 1.004 2.653 -0.103
C -0.704 2.852 -3.257
H 1.507 3.052 -0.983
H 1.575 -1.192 -0.748
C -1.121 3.531 -1.062
C -0.547 1.158 -1.424
H 0.710 2.064 2.662
H -2.041 -0.913 -4.794
H 1.432 -1.097 4.545
H 1.042 1.743 -2.747
H 0.153 -4.962 0.833
H -0.579 -4.294 2.288

Rotational constants (GHz): 0.313, 0.179, 0.133

**CC[Si](C)(C)[C@H]1OCCCN1CC[C@]1(C)COC[C@@H](SC)C1, C17H35NO2SSi**

57
CC[Si](C)(C)[C@H]1OCCCN1CC[C@]1(C)COC[C@@H](SC)C1
H -4.534 1.900 -1.501
H -3.922 -0.186 2.438
O -2.011 -0.312 -1.570
C -0.632 2.015 -0.291
H 2.251 3.656 -0.824
H 2.793 -2.082 0.538
C 6.012 -0.109 0.733
C 2.095 2.766 -1.435
H 3.718 -1.220 -0.709
C 2.901 -1.132 0.019
C 0.711 1.720 0.391
H 1.223 2.940 -2.067
H 0.800 0.338 -1.987
C 1.733 0.300 -1.426
H -2.874 -3.855 0.711
C 3.199 -0.009 1.003
H -0.409 -3.695 0.127
H 0.944 2.521 1.097
H -0.902 3.062 -0.148
H -3.557 -0.041 -2.838
H 0.586 0.817 0.988
C -3.985 -1.091 1.833
C -1.627 -0.175 -0.187
C -1.189 -3.529 -0.617
H -4.246 -1.915 2.500
H -3.735 1.237 0.706
H -3.022 2.802 0.347
C -3.493 1.586 -1.395
H 3.313 2.147 1.001
H 2.564 0.243 -2.143
C -3.342 0.125 -1.784
Si -2.349 -1.482 1.008
H 2.962 2.648 -2.086
H -1.321 -4.460 -1.168
H 6.091 0.925 0.406
C -2.498 -3.076 0.039
N -1.700 1.193 0.291
H 2.427 -0.021 1.775
H -0.822 -2.776 -1.314
C 1.913 1.540 -0.547
C -3.031 1.753 0.052
H -3.267 -2.942 -0.727
H -0.065 -1.853 1.903
H 5.880 -0.764 -0.124
H 4.045 1.372 -0.400
S 4.706 -0.327 1.957
C 3.191 1.333 0.283
H -4.802 -0.972 1.120
H -0.956 -0.691 2.890
O 1.683 -0.897 -0.666
H -1.282 -2.420 3.050
H -2.888 2.201 -2.064
H 6.934 -0.385 1.239
H -0.564 1.853 -1.372
H -0.571 -0.458 -0.199
C -1.041 -1.629 2.338
H -4.036 -0.490 -1.193

Rotational constants (GHz): 0.376, 0.147, 0.126

**CC[Si](C)(C)[C@H]1OCCCN1CC[C@@]1(C)COC[C@H](SC)C1, C17H35NO2SSi**

57
CC[Si](C)(C)[C@H]1OCCCN1CC[C@@]1(C)COC[C@H](SC)C1
H -1.183 -5.039 -1.637
H 2.231 2.484 2.678
H -0.114 2.154 -3.137
C -1.525 0.815 -2.152
H 2.112 1.192 1.501
O -0.194 -1.134 -3.152
Si -1.248 -2.634 -1.146
H 2.761 -1.939 3.749
H -1.121 1.535 1.017
H -1.557 -3.560 1.139
C 0.879 -4.408 -1.848
H -3.417 -1.451 -1.029
S 1.712 0.107 4.279
C 1.514 3.688 0.417
H -0.799 1.539 4.645
C -0.660 1.232 -3.347
H -1.300 1.425 -4.209
C -0.357 1.997 0.389
C -0.129 2.064 3.969
C 0.326 0.094 -3.640
H 0.905 4.362 -0.189
H -3.653 -3.194 -1.179
H -0.874 2.729 -0.239
H 0.522 4.290 2.801
H 0.819 -1.251 -1.365
H 2.750 -0.885 2.330
C -0.217 -1.149 -1.726
H 0.981 1.353 -1.187
H -2.012 1.673 -1.694
H 2.147 3.110 -0.256
H 0.548 2.695 4.563
H 0.830 0.231 0.157
H 0.489 -0.039 -4.706
C -0.975 -2.747 0.701
O -0.940 2.876 3.141
H 1.448 -3.580 -2.272
H -0.872 4.277 1.699
C -3.052 -2.351 -1.525
H 1.296 0.285 -3.167
H 2.167 4.294 1.047
H 1.268 -1.752 2.813
H -2.312 0.146 -2.495
H 0.012 0.392 2.644
C 2.160 -1.241 3.172
C -0.626 -4.175 -2.010
N -0.752 0.098 -1.142
H -0.873 -4.086 -3.071
C 0.263 0.913 -0.478
C 1.520 1.862 2.126
C 0.635 2.777 1.267
H 1.158 -4.499 -0.797
H 1.202 -5.319 -2.351
H -1.281 -1.816 1.181
C 0.694 1.084 3.143
C -0.167 3.645 2.239
H -3.213 -2.244 -2.599
H 0.075 -2.925 0.939

Rotational constants (GHz): 0.314, 0.147, 0.119

**CP(C)[C@@H]1CC[C@H](Nc2nc(CSc3nocc3C#N)ns2)CC1, C15H20N5OPS2**

44
CP(C)[C@@H]1CC[C@H](Nc2nc(CSc3nocc3C#N)ns2)CC1
C 3.418 3.712 2.079
C 2.151 0.684 0.670
O -0.682 5.439 2.711
N 1.123 -0.157 0.481
H 3.000 4.535 1.504
C -0.182 3.307 2.991
H -3.378 -3.899 -1.987
H -2.197 4.079 2.421
H -4.022 -2.933 -0.642
H 0.183 -2.342 1.612
H 1.569 -2.539 -1.882
H -1.920 -2.719 0.347
N 4.326 1.800 0.878
H -2.214 -2.950 -4.130
H -1.978 -1.227 -4.499
H -3.601 -1.902 -4.481
C -3.847 -2.951 -1.716
C -0.063 -1.147 -2.118
C 1.301 -1.531 -1.554
H 2.070 -0.856 -1.935
H -0.029 -1.196 -3.207
S 3.799 0.366 0.215
N -0.515 0.754 3.016
C -1.173 -2.029 -0.047
H 4.468 3.914 2.271
H 2.269 -1.883 0.339
H -0.285 -0.110 -1.852
H 0.325 0.034 1.071
H -0.993 -3.078 -1.917
H -1.467 -1.032 0.295
C -2.625 -1.947 -4.000
H -4.816 -2.885 -2.209
P -2.824 -1.510 -2.225
N 2.037 1.853 1.264
S 2.598 3.704 3.707
C 3.273 2.407 1.368
C 1.305 -1.511 -0.026
C -1.176 -2.049 -1.577
C 0.968 4.134 3.222
H 0.429 -3.432 0.252
C -1.160 4.197 2.681
C 0.195 -2.400 0.522
C -0.325 1.897 3.019
N 0.667 5.399 3.065

Rotational constants (GHz): 0.300, 0.102, 0.085

**C[Si](C)(CC(F)(F)F)c1cccc(S)c1C(F)F, C11H13F5SSi**

31
C[Si](C)(CC(F)(F)F)c1cccc(S)c1C(F)F
H -2.658 -0.016 1.289
H 1.395 1.691 3.938
F -0.704 0.618 3.097
C 0.403 0.563 -0.030
H 3.599 2.542 1.033
H -0.622 0.031 -3.141
C 1.974 1.309 1.686
C 1.189 1.248 -0.965
H -1.378 -2.585 0.115
C 0.273 -2.684 -1.175
C 2.729 1.979 0.726
H 0.850 -0.625 3.103
C 0.148 -0.192 2.394
C -1.068 -2.123 -0.820
C 0.841 0.576 1.309
H 0.898 1.250 -2.005
F -0.612 -1.200 1.892
H -1.458 1.462 -2.518
C 2.347 1.927 -0.603
H -1.763 -2.447 -1.597
C -1.407 0.374 -2.468
H -2.853 1.327 0.162
H -2.356 -0.016 -2.844
C -2.701 0.249 0.236
F 0.777 -2.119 -2.289
H -3.575 -0.235 -0.205
F 0.230 -4.005 -1.408
H 2.934 2.435 -1.355
Si -1.174 -0.232 -0.716
S 2.564 1.394 3.360
F 1.178 -2.497 -0.204

Rotational constants (GHz): 0.491, 0.245, 0.238